## Bonds broken and formed, calculated (gas phase, 298.15 K, bond dissociation enthalpies in kcal/mol, from a machine-learned potential, ±0.5 kcal/mol)

CSCOC(=O)C(O)Cl + BrBr → Br + CSCOC(=O)C(O)(Cl)Br
Broken: H-C in CSCOC(=O)C(O)Cl 89.5, Br-Br in BrBr 46.0
Formed: H-Br in Br 87.2, C-Br in CSCOC(=O)C(O)(Cl)Br 55.1
ΔH = 135.5 - 142.3 = -6.8 kcal/mol